## Conformers, computed (isolated molecules, atoms numbered as in the SMILES, hydrogens last, machine-learned potential, ±0.4 kJ/mol)

### Nc1ccc2c(Cc3ccccc3)c[nH]c2c1

{"conformer": "1", "shape": "H18-N1-C2-C3 155°; C5-C6-C7-C8 -58°; C6-C7-C8-C9 140°", "delta_e_kj_per_mol": 0.00}
{"conformer": "2", "shape": "H18-N1-C2-C3 -155°; C5-C6-C7-C8 -59°; C6-C7-C8-C9 142°", "delta_e_kj_per_mol": 0.06}
{"conformer": "3", "shape": "H18-N1-C2-C3 -156°; C5-C6-C7-C8 -179°; C6-C7-C8-C9 91°", "delta_e_kj_per_mol": 0.10}

### N#CCC[C@@H](CC=O)[N+](=O)[O-]

{"conformer": "1", "shape": "C2-C3-C4-C5 76°; C3-C4-C5-C6 -59°; C4-C5-C6-C7 -171°; C5-C6-C7-O8 3°; C4-C5-N9-O10 74°", "delta_e_kj_per_mol": 0.00}
{"conformer": "2", "shape": "C2-C3-C4-C5 76°; C3-C4-C5-C6 -53°; C4-C5-C6-C7 -65°; C5-C6-C7-O8 -11°; C4-C5-N9-O10 85°", "delta_e_kj_per_mol": 0.16}
{"conformer": "3", "shape": "C2-C3-C4-C5 -180°; C3-C4-C5-C6 178°; C4-C5-C6-C7 -75°; C5-C6-C7-O8 -3°; C4-C5-N9-O10 110°", "delta_e_kj_per_mol": 0.54}
{"conformer": "4", "shape": "C2-C3-C4-C5 -174°; C3-C4-C5-C6 180°; C4-C5-C6-C7 -177°; C5-C6-C7-O8 4°; C4-C5-N9-O10 90°", "delta_e_kj_per_mol": 0.62}
{"conformer": "5", "shape": "C2-C3-C4-C5 50°; C3-C4-C5-C6 55°; C4-C5-C6-C7 53°; C5-C6-C7-O8 -65°; C4-C5-N9-O10 75°", "delta_e_kj_per_mol": 1.21}

### CC(C)(C)[C@@H]1CCN[C@@H](F)C1

{"conformer": "1", "shape": "C1-C2-C5-C6 61°; C2 on C5 equatorial; F10 on C9 axial", "delta_e_kj_per_mol": 0.00}
{"conformer": "2", "shape": "C1-C2-C5-C6 -178°; C2 on C5 equatorial; F10 on C9 axial", "delta_e_kj_per_mol": 20.28}

### CC(C)(C)[C@@H]1CCN[C@H](F)C1

{"conformer": "1", "shape": "C1-C2-C5-C6 -58°; C2 on C5 equatorial; F10 on C9 equatorial", "delta_e_kj_per_mol": 0.00}
{"conformer": "2", "shape": "C1-C2-C5-C6 -68°", "delta_e_kj_per_mol": 1.64}
{"conformer": "3", "shape": "C1-C2-C5-C6 -169°", "delta_e_kj_per_mol": 4.12}
{"conformer": "4", "shape": "C1-C2-C5-C6 -52°", "delta_e_kj_per_mol": 16.28}

### C=C(C)N[C@@H](C(=O)O)c1ccc(F)cc1

{"conformer": "1", "shape": "C1-C2-N4-C5 15°; C2-N4-C5-C6 155°; N4-C5-C6-O7 1°; C5-C6-O8-H23 180°; N4-C5-C9-C10 149°", "delta_e_kj_per_mol": 0.00}
{"conformer": "2", "shape": "C1-C2-N4-C5 16°; C2-N4-C5-C6 61°; N4-C5-C6-O7 36°; C5-C6-O8-H23 -177°; N4-C5-C9-C10 104°", "delta_e_kj_per_mol": 5.32}
{"conformer": "3", "shape": "C1-C2-N4-C5 -18°; C2-N4-C5-C6 84°; N4-C5-C6-O7 -161°; C5-C6-O8-H23 -7°; N4-C5-C9-C10 99°", "delta_e_kj_per_mol": 8.55}
{"conformer": "4", "shape": "C1-C2-N4-C5 14°; C2-N4-C5-C6 156°; N4-C5-C6-O7 -162°; C5-C6-O8-H23 178°; N4-C5-C9-C10 162°", "delta_e_kj_per_mol": 9.82}
{"conformer": "5", "shape": "C1-C2-N4-C5 -141°; C2-N4-C5-C6 148°; N4-C5-C6-O7 3°; C5-C6-O8-H23 -179°; N4-C5-C9-C10 150°; hydrogen bond N4-H···O7 2.16 Å", "delta_e_kj_per_mol": 13.59}